# Computed bonds broken and formed (gas phase, 298.15 K, bond dissociation enthalpies in kcal/mol, ±0.5 kcal/mol)

N#Cc1cncc(F)c1 + hydrogen peroxide, OO -> N#CO + Oc1cncc(F)c1; broken C-C in N#Cc1cncc(F)c1 131.4, O-O in hydrogen peroxide, OO 50.1; formed C-O in N#CO 117.6, C-O in Oc1cncc(F)c1 111.2; ΔH 181.5 - 228.8 = -47.3 kcal/mol